Bond lengths and angles (calculated, gas phase, atoms numbered as in the SMILES, hydrogens last)

**CS[C@H]1CC[C@@H](c2ccc(F)cc2)CC1**

bond     length (Å)
C1-S2    1.800
S2-C3    1.811
C3-C4    1.525
C4-C5    1.530
C5-C6    1.532
C6-C7    1.521
C7:C8    1.399
C8:C9    1.388
C9:C10   1.383
C10-F11  1.344
C10:C12  1.379
C12:C13  1.393
C6-C14   1.536
C14-C15  1.526
C15-C3   1.523
C13:C7   1.394

angle      value (degrees)
C1-S2-C3   100.4
S2-C3-C4   107.6
S2-C3-C15  113.4
C4-C3-C15  110.1
C3-C4-C5   111.3
C4-C5-C6   113.9
C5-C6-C7   114.9
C5-C6-C14  108.8
C7-C6-C14  111.9
C6-C7-C8   118.9
C6-C7-C13  123.5
C8-C7-C13  117.5
C7-C8-C9   121.9
C8-C9-C10  118.4

**CS[C@H]1CC[C@@H](c2ccc([N+](=O)[O-])cc2)CC1**

bond     length (Å)
C1-S2    1.800
S2-C3    1.821
C3-C4    1.528
C4-C5    1.524
C5-C6    1.532
C6-C7    1.506
C7:C8    1.399
C8:C9    1.386
C9:C10   1.387
C10-N11  1.467
N11=O12  1.223
N11-O13  1.223
C10:C14  1.384
C14:C15  1.389
C6-C16   1.532
C16-C17  1.525
C17-C3   1.528
C15:C7   1.395

angle      value (degrees)
C1-S2-C3   99.6
S2-C3-C4   113.2
S2-C3-C17  108.5
C4-C3-C17  110.2
C3-C4-C5   112.3
C4-C5-C6   111.4
C5-C6-C7   111.6
C5-C6-C16  110.4
C7-C6-C16  111.7
C6-C7-C8   120.7
C6-C7-C15  120.7
C8-C7-C15  118.6
C7-C8-C9   121.1
C8-C9-C10  118.5

**CS[C@H]1CC[C@H](c2ccc([N+](=O)[O-])cc2)CC1**

bond     length (Å)
C1-S2    1.800
S2-C3    1.811
C3-C4    1.524
C4-C5    1.526
C5-C6    1.531
C6-C7    1.506
C7:C8    1.395
C8:C9    1.389
C9:C10   1.384
C10-N11  1.467
N11=O12  1.223
N11-O13  1.222
C10:C14  1.387
C14:C15  1.387
C6-C16   1.531
C16-C17  1.525
C17-C3   1.525
C15:C7   1.398

angle      value (degrees)
C1-S2-C3   100.4
S2-C3-C4   113.1
S2-C3-C17  107.9
C4-C3-C17  110.4
C3-C4-C5   111.0
C4-C5-C6   111.1
C5-C6-C7   112.0
C5-C6-C16  110.0
C7-C6-C16  111.9
C6-C7-C8   120.5
C6-C7-C15  121.0
C8-C7-C15  118.5
C7-C8-C9   121.3
C8-C9-C10  118.4

**C[Si](C)(C)[C@H]1CC[C@@H](C(=O)O)CC1**

bond     length (Å)
C1-Si2   1.871
Si2-C3   1.871
Si2-C4   1.870
Si2-C5   1.883
C5-C6    1.534
C6-C7    1.526
C7-C8    1.532
C8-C9    1.512
C9=O10   1.204
C9-O11   1.352
C8-C12   1.526
C12-C13  1.528
C13-C5   1.534

angle       value (degrees)
C1-Si2-C3   109.3
C1-Si2-C4   109.4
C1-Si2-C5   109.2
C3-Si2-C4   109.6
C3-Si2-C5   109.3
C4-Si2-C5   110.1
Si2-C5-C6   112.7
Si2-C5-C13  112.5
C6-C5-C13   109.9
C5-C6-C7    111.7
C6-C7-C8    111.3
C7-C8-C9    111.9
C7-C8-C12   110.9
C9-C8-C12   111.2

**C[Si](C)(C)[C@H]1CC[C@H](C(=O)O)CC1**

bond     length (Å)
C1-Si2   1.871
Si2-C3   1.870
Si2-C4   1.870
Si2-C5   1.884
C5-C6    1.534
C6-C7    1.525
C7-C8    1.522
C8-C9    1.504
C9=O10   1.204
C9-O11   1.353
C8-C12   1.534
C12-C13  1.526
C13-C5   1.533

angle       value (degrees)
C1-Si2-C3   109.3
C1-Si2-C4   109.3
C1-Si2-C5   110.1
C3-Si2-C4   109.3
C3-Si2-C5   109.4
C4-Si2-C5   109.4
Si2-C5-C6   112.5
Si2-C5-C13  112.6
C6-C5-C13   109.9
C5-C6-C7    112.1
C6-C7-C8    110.8
C7-C8-C9    111.4
C7-C8-C12   110.8
C9-C8-C12   109.4

**C[Si](C)(C)[C@H]1CC[C@@H](CC(=O)O)CC1**

bond     length (Å)
C1-Si2   1.871
Si2-C3   1.871
Si2-C4   1.872
Si2-C5   1.883
C5-C6    1.535
C6-C7    1.528
C7-C8    1.530
C8-C9    1.525
C9-C10   1.504
C10=O11  1.203
C10-O12  1.352
C8-C13   1.531
C13-C14  1.528
C14-C5   1.535

angle       value (degrees)
C1-Si2-C3   109.3
C1-Si2-C4   109.4
C1-Si2-C5   109.5
C3-Si2-C4   109.3
C3-Si2-C5   109.5
C4-Si2-C5   109.9
Si2-C5-C6   112.6
Si2-C5-C14  112.5
C6-C5-C14   110.1
C5-C6-C7    111.7
C6-C7-C8    112.6
C7-C8-C9    111.1
C7-C8-C13   109.8
C9-C8-C13   112.1